**Computed reaction energies (gas phase, 298.15 K, ±3 kJ/mol)**

reaction: type; reaction enthalpy (kJ/mol); Gibbs energy of reaction (kJ/mol); log10 K
CCCCCCOC + ClCl → CCCCCC(Cl)OC + Cl: chlorination of a saturated carbon; -149.8; -147.2; 25.8
CCCCCCOC + C → CCCCC + CCOC: exchange of groups with methane; 8.2; 1.6; -0.3
CCCCCCOC + ClCl → CCCC(Cl)CCOC + Cl: chlorination of a saturated carbon; -134.3; -129.3; 22.6
CCCCCCOC + C → CCC + CCCCOC: exchange of groups with methane; 8.9; 2.6; -0.5
COC(=O)c1ccc(F)nc1 + ClCl → COC(=O)c1cnc(F)c(Cl)c1 + Cl: chlorination of the aromatic ring; -106.5; -104.1; 18.2
COC(=O)c1ccc(F)nc1 + C → COC=O + Cc1ccc(F)nc1: exchange of groups with methane; 38.5; 27.2; -4.8
COC(=O)c1ccc(F)nc1 + ClCl → O=C(OCCl)c1ccc(F)nc1 + Cl: chlorination of a saturated carbon; -114.6; -111.0; 19.4
COC(=O)c1ccc(F)nc1 + O → CO + O=C(O)c1ccc(F)nc1: hydrolysis of the C(=O)-O bond; 21.7; 16.9; -3.0
COC(C)OC(=O)c1nncs1 + ClCl → COC(C)(Cl)OC(=O)c1nncs1 + Cl: chlorination of a saturated carbon; -122.2; -117.4; 20.6
COC(C)OC(=O)c1nncs1 + ClCl → CC(OCCl)OC(=O)c1nncs1 + Cl: chlorination of a saturated carbon; -129.9; -125.6; 22.0
COC(C)OC(=O)c1nncs1 + O → COC(C)O + O=C(O)c1nncs1: hydrolysis of the C(=O)-O bond; 2.0; -3.7; 0.6
COC(C)OC(=O)c1nncs1 + C → CC + COCOC(=O)c1nncs1: exchange of groups with methane; 36.8; 31.9; -5.6